# Conformers (computed, gas phase, atoms numbered as in the SMILES, hydrogens last, ±0.1 kcal/mol)

## C1CC[C@H]2[C@H]3CC[C@@H]3CN[C@H]2CC1

| conformer | shape | ΔE (kcal/mol) |
| --- | --- | --- |
| 1 | C3 on C4 axial; C6 on C5 equatorial; C7 on C8 equatorial; C12 on C11 equatorial | 0.00 |
| 2 | C3 on C4 axial; C6 on C5 equatorial; C7 on C8 equatorial; C12 on C11 equatorial | 2.27 |
| 3 | differs in other angles | 6.53 |
| 4 | differs in other angles | 7.81 |

## C1CC[C@H]2[C@@H]3CC[C@H]3CN[C@H]2CC1

| conformer | shape | ΔE (kcal/mol) |
| --- | --- | --- |
| 1 | differs in other angles | 0.00 |
| 2 | C3 on C4 equatorial; C6 on C5 equatorial; C7 on C8 equatorial; C12 on C11 axial | 0.06 |
| 3 | differs in other angles | 2.93 |

## C=C[C@H](N/C=C/OC(C)=O)Oc1ccccc1

| conformer | shape | ΔE (kcal/mol) |
| --- | --- | --- |
| 1 | C1-C2-C3-N4 129°; C2-C3-N4-C5 -64°; C3-N4-C5-C6 -139°; C5-C6-O7-C8 178°; C6-O7-C8-C9 177° | 0.00 |
| 2 | C1-C2-C3-N4 -25°; C2-C3-N4-C5 175°; C3-N4-C5-C6 141°; C5-C6-O7-C8 -178°; C6-O7-C8-C9 -178° | 0.50 |
| 3 | C1-C2-C3-N4 -125°; C2-C3-N4-C5 172°; C3-N4-C5-C6 -13°; C5-C6-O7-C8 -160°; C6-O7-C8-C9 179° | 1.39 |
| 4 | C1-C2-C3-N4 -114°; C2-C3-N4-C5 -60°; C3-N4-C5-C6 137°; C5-C6-O7-C8 171°; C6-O7-C8-C9 179° | 2.08 |
| 5 | C1-C2-C3-N4 120°; C2-C3-N4-C5 169°; C3-N4-C5-C6 136°; C5-C6-O7-C8 40°; C6-O7-C8-C9 179° | 3.17 |

## C=C[C@H](N/C=C\OC(C)=O)Oc1ccccc1

| conformer | shape | ΔE (kcal/mol) |
| --- | --- | --- |
| 1 | C1-C2-C3-N4 128°; C2-C3-N4-C5 -64°; C3-N4-C5-C6 -136°; C5-C6-O7-C8 144°; C6-O7-C8-C9 -179° | 0.00 |
| 2 | C1-C2-C3-N4 117°; C2-C3-N4-C5 173°; C3-N4-C5-C6 149°; C5-C6-O7-C8 -176°; C6-O7-C8-C9 -178° | 0.69 |
| 3 | C1-C2-C3-N4 -19°; C2-C3-N4-C5 173°; C3-N4-C5-C6 146°; C5-C6-O7-C8 -178°; C6-O7-C8-C9 180° | 2.58 |
| 4 | C1-C2-C3-N4 -115°; C2-C3-N4-C5 -63°; C3-N4-C5-C6 147°; C5-C6-O7-C8 -178°; C6-O7-C8-C9 178° | 3.23 |
| 5 | C1-C2-C3-N4 -111°; C2-C3-N4-C5 173°; C3-N4-C5-C6 -150°; C5-C6-O7-C8 -178°; C6-O7-C8-C9 -179° | 3.60 |

## CC(=O)N[C@H](CC(F)(F)F)Oc1ccccc1O

| conformer | shape | ΔE (kcal/mol) |
| --- | --- | --- |
| 1 | C1-C2-N4-C5 -177°; C2-N4-C5-C6 -170°; N4-C5-C6-C7 64°; C5-C6-C7-F8 -70°; N4-C5-O11-C12 -159°; hydrogen bond O18-H···O3 1.79 Å | 0.00 |
| 2 | C1-C2-N4-C5 -179°; C2-N4-C5-C6 -119°; N4-C5-C6-C7 -68°; C5-C6-C7-F8 49°; N4-C5-O11-C12 -66° | 1.95 |
| 3 | C1-C2-N4-C5 178°; C2-N4-C5-C6 -120°; N4-C5-C6-C7 65°; C5-C6-C7-F8 53°; N4-C5-O11-C12 -68° | 2.61 |
| 4 | C1-C2-N4-C5 179°; C2-N4-C5-C6 -138°; N4-C5-C6-C7 61°; C5-C6-C7-F8 169°; N4-C5-O11-C12 -52°; hydrogen bond O18-H···O3 1.81 Å | 3.62 |
| 5 | C1-C2-N4-C5 -175°; C2-N4-C5-C6 -85°; N4-C5-C6-C7 175°; C5-C6-C7-F8 -47°; N4-C5-O11-C12 -68° | 4.72 |

## O=C(/C=C/Cc1ccccc1)OCS

| conformer | shape | ΔE (kcal/mol) |
| --- | --- | --- |
| 1 | O1-C2-C3-C4 3°; C3-C4-C5-C6 3°; C4-C5-C6-C7 -90°; O1-C2-O12-C13 1°; C2-O12-C13-S14 78° | 0.00 |
| 2 | O1-C2-C3-C4 1°; C3-C4-C5-C6 -117°; C4-C5-C6-C7 -107°; O1-C2-O12-C13 -1°; C2-O12-C13-S14 -77° | 0.49 |
| 3 | O1-C2-C3-C4 2°; C3-C4-C5-C6 -118°; C4-C5-C6-C7 -96°; O1-C2-O12-C13 0°; C2-O12-C13-S14 78° | 0.56 |
| 4 | O1-C2-C3-C4 -1°; C3-C4-C5-C6 -122°; C4-C5-C6-C7 87°; O1-C2-O12-C13 1°; C2-O12-C13-S14 77° | 0.60 |
| 5 | O1-C2-C3-C4 178°; C3-C4-C5-C6 0°; C4-C5-C6-C7 -88°; O1-C2-O12-C13 -1°; C2-O12-C13-S14 -78° | 0.60 |